**Computed tautomeric equilibria (isolated molecules, 298.15 K, from a machine-learned potential, ±0.02 eV)**

tautomer A	tautomer B	ΔH (A to B) (eV)	ΔG (A to B) (eV)	B at equilibrium (%)
Sc1nc(Cc2ccccc2)c[nH]1	Sc1ncc(Cc2ccccc2)[nH]1	-0.008	-0.014	63
Sc1nc(Cc2ccccc2)c[nH]1	S=c1[nH]cc(Cc2ccccc2)[nH]1	-0.298	-0.262	>99
CCC(=O)CCC(=O)CC(=O)O	CCC(=O)CCC(=O)C=C(O)O	0.248	0.281	<1
CCC(=O)CCC(=O)CC(=O)O	CCC(=O)CC=C(O)CC(=O)O	0.429	0.434	<1
CCC(=O)CCC(=O)CC(=O)O	CCC(O)=CC=C(O)C=C(O)O	1.437	1.454	<1
CCC(=O)CCC(=O)CC(=O)O	CC=C(O)CCC(=O)CC(=O)O	0.485	0.506	<1
O=CC(O)C(O)Br	OCC(O)=C(O)Br	0.547	0.513	<1
O=CC(O)C(O)Br	O=C(Br)C(O)CO	-0.236	-0.256	>99
O=CC(O)C(O)Br	O=C(CO)C(O)Br	-0.093	-0.097	98
O=CC(O)C(O)Br	OC=C(O)C(O)Br	0.250	0.247	<1
CCc1nccc(CN)n1	CC=C1N=CC=C(CN)N1	0.922	0.916	<1
CCc1nccc(CN)n1	CC=C1N=C(CN)C=CN1	0.937	0.902	<1
CC(C)CC(=O)Nc1ccccc1	CC(C)CC(O)=Nc1ccccc1	0.469	0.477	<1
CC(C)CC(=O)Nc1ccccc1	CC(C)C=C(O)Nc1ccccc1	1.081	1.080	<1
CSc1nc(Br)c[nH]1	CSc1ncc(Br)[nH]1	0.063	0.063	8